Reaction thermochemistry (calculated, isolated molecules, 298.15 K, ±0.7 kcal/mol)

reaction: type; reaction enthalpy (kcal/mol); ΔG (kcal/mol); log10 K
CN(C)c1oc(F)cc1Cl + Cl (hydrogen chloride) -> CN(C)c1ccc(F)o1 + ClCl (chlorine): reverse of the chlorination of the aromatic ring; 24.1; 23.7; -17.4
CN(C)c1oc(F)cc1[N+](=O)[O-] + O (water) -> CN(C)c1ccc(F)o1 + O[N+](=O)[O-] (nitric acid): reverse of the nitration of the aromatic ring with nitric acid; 26.8; 25.6; -18.7
CN(C)c1cc(Cl)c(F)o1 + Cl (hydrogen chloride) -> CN(C)c1ccc(F)o1 + ClCl (chlorine): reverse of the chlorination of the aromatic ring; 24.7; 24.4; -17.9
CN(C)c1cc([N+](=O)[O-])c(F)o1 + O (water) -> CN(C)c1ccc(F)o1 + O[N+](=O)[O-] (nitric acid): reverse of the nitration of the aromatic ring with nitric acid; 25.6; 24.4; -17.9
CN(C)c1cc(Cl)c(S)o1 + Cl (hydrogen chloride) -> CN(C)c1ccc(S)o1 + ClCl (chlorine): reverse of the chlorination of the aromatic ring; 26.9; 26.5; -19.4
CN(CCl)c1ccc(S)o1 + Cl (hydrogen chloride) -> CN(C)c1ccc(S)o1 + ClCl (chlorine): reverse of the chlorination of a saturated carbon; 32.6; 31.9; -23.4
CN(C)c1oc(S)cc1Cl + Cl (hydrogen chloride) -> CN(C)c1ccc(S)o1 + ClCl (chlorine): reverse of the chlorination of the aromatic ring; 23.5; 23.1; -16.9
CN(C)c1oc(S)cc1[N+](=O)[O-] + O (water) -> CN(C)c1ccc(S)o1 + O[N+](=O)[O-] (nitric acid): reverse of the nitration of the aromatic ring with nitric acid; 27.5; 26.0; -19.1
CN(CCl)c1ccco1 + Cl (hydrogen chloride) -> CN(C)c1ccco1 (2-dimethylaminofuran) + ClCl (chlorine): reverse of the chlorination of a saturated carbon; 32.8; 32.3; -23.7
CN(C)c1ccc(Cl)o1 + Cl (hydrogen chloride) -> CN(C)c1ccco1 (2-dimethylaminofuran) + ClCl (chlorine): reverse of the chlorination of the aromatic ring; 26.5; 26.2; -19.2
CN(C)c1occc1[N+](=O)[O-] + O (water) -> CN(C)c1ccco1 (2-dimethylaminofuran) + O[N+](=O)[O-] (nitric acid): reverse of the nitration of the aromatic ring with nitric acid; 27.9; 26.5; -19.4
CN(C)c1cc(Cl)co1 + Cl (hydrogen chloride) -> CN(C)c1ccco1 (2-dimethylaminofuran) + ClCl (chlorine): reverse of the chlorination of the aromatic ring; 26.7; 26.4; -19.4
COC=O (methyl formate) + Cc1ccc(C(=O)N=[N+]=[N-])o1 -> COC(=O)c1ccc(C(=O)N=[N+]=[N-])o1 + C (methane): reverse of the exchange of groups with methane; -4.0; -1.5; 1.1
COC(=O)c1cc([N+](=O)[O-])c(C(=O)N=[N+]=[N-])o1 + O (water) -> COC(=O)c1ccc(C(=O)N=[N+]=[N-])o1 + O[N+](=O)[O-] (nitric acid): reverse of the nitration of the aromatic ring with nitric acid; 18.2; 16.9; -12.4
COC(=O)c1ccc(C(N)=O)o1 + N#N (nitrogen) -> COC(=O)c1ccc(C(=O)N=[N+]=[N-])o1 + [H][H] (hydrogen): reverse of the reduction of the azide with hydrogen; 86.2; 88.5; -64.9
COC(=O)c1cc(Cl)c(C(=O)N=[N+]=[N-])o1 + Cl (hydrogen chloride) -> COC(=O)c1ccc(C(=O)N=[N+]=[N-])o1 + ClCl (chlorine): reverse of the chlorination of the aromatic ring; 23.9; 23.5; -17.2
COC(=O)c1cc(Cl)c(C(F)(F)F)o1 + Cl (hydrogen chloride) -> COC(=O)c1ccc(C(F)(F)F)o1 + ClCl (chlorine): reverse of the chlorination of the aromatic ring; 22.8; 22.2; -16.3
CO (methanol) + O=C(O)c1ccc(C(F)(F)F)o1 -> COC(=O)c1ccc(C(F)(F)F)o1 + O (water): reverse of the hydrolysis of the C(=O)-O bond; -5.4; -4.2; 3.1
O=C(OCCl)c1ccc(C(F)(F)F)o1 + Cl (hydrogen chloride) -> COC(=O)c1ccc(C(F)(F)F)o1 + ClCl (chlorine): reverse of the chlorination of a saturated carbon; 27.4; 26.5; -19.4
COC=O (methyl formate) + Cc1ccc(C(F)(F)F)o1 -> COC(=O)c1ccc(C(F)(F)F)o1 + C (methane): reverse of the exchange of groups with methane; -4.4; -2.0; 1.5
COC(=O)c1oc(C)cc1Cl + Cl (hydrogen chloride) -> COC(=O)c1ccc(C)o1 + ClCl (chlorine): reverse of the chlorination of the aromatic ring; 24.8; 24.3; -17.8
COC=O (methyl formate) + Cc1ccc(C)o1 -> COC(=O)c1ccc(C)o1 + C (methane): reverse of the exchange of groups with methane; -6.9; -5.1; 3.8
COC(=O)c1cc(Cl)c(C)o1 + Cl (hydrogen chloride) -> COC(=O)c1ccc(C)o1 + ClCl (chlorine): reverse of the chlorination of the aromatic ring; 26.4; 26.0; -19.1
Cc1ccc(C(=O)OCCl)o1 + Cl (hydrogen chloride) -> COC(=O)c1ccc(C)o1 + ClCl (chlorine): reverse of the chlorination of a saturated carbon; 28.2; 27.4; -20.1